**Geometry, calculated (isolated molecules, Å, at the energy minimum)**

OCOCC(F)(F)F, C3H5F3O2:

13
OCOCC(F)(F)F
O 1.218 1.355 -1.469
C 1.256 0.891 -0.152
O -0.021 0.867 0.442
C -0.883 -0.096 -0.108
C -0.886 -1.359 0.725
F 0.328 -1.920 0.790
F -1.285 -1.133 1.975
F -1.718 -2.257 0.186
H 0.958 2.278 -1.453
H 1.850 1.536 0.494
H 1.689 -0.106 -0.198
H -0.610 -0.356 -1.131
H -1.896 0.299 -0.102

Rotational constants (GHz): 4.168, 1.137, 1.117

CC(C)c1cocc1C=O, C8H10O2:

20
CC(C)c1cocc1C=O
C 0.718 -0.495 -1.760
C 0.193 0.620 -0.855
C -0.849 1.458 -1.585
C -0.354 0.049 0.419
C -1.651 -0.042 0.799
O -1.775 -0.652 2.023
C -0.530 -0.949 2.427
C 0.390 -0.553 1.503
C 1.829 -0.702 1.681
O 2.668 -0.317 0.894
H -0.100 -1.149 -2.064
H 1.169 -0.070 -2.657
H 1.473 -1.090 -1.251
H 1.039 1.257 -0.589
H -0.421 1.885 -2.491
H -1.215 2.274 -0.962
H -1.702 0.844 -1.882
H -2.574 0.266 0.346
H -0.436 -1.429 3.385
H 2.128 -1.203 2.619

Rotational constants (GHz): 1.607, 1.359, 0.810

COC(=O)CCCCc1ccccc1, C12H16O2:

30
COC(=O)CCCCc1ccccc1
C -4.169 1.741 -4.025
O -2.881 1.329 -3.557
C -2.819 1.088 -2.236
O -3.763 1.208 -1.498
C -1.435 0.661 -1.828
C -1.315 0.387 -0.340
C 0.094 -0.028 0.052
C 0.219 -0.313 1.549
C 1.609 -0.732 1.938
C 2.561 0.215 2.314
C 3.858 -0.168 2.641
C 4.221 -1.509 2.593
C 3.281 -2.462 2.216
C 1.987 -2.074 1.892
H -4.905 0.964 -3.838
H -4.052 1.910 -5.089
H -4.480 2.652 -3.522
H -1.175 -0.222 -2.416
H -0.741 1.443 -2.143
H -2.025 -0.393 -0.058
H -1.610 1.278 0.216
H 0.805 0.757 -0.222
H 0.391 -0.920 -0.507
H -0.491 -1.096 1.823
H -0.065 0.582 2.107
H 2.281 1.260 2.359
H 4.580 0.579 2.938
H 5.227 -1.809 2.851
H 3.554 -3.508 2.182
H 1.256 -2.820 1.606

Rotational constants (GHz): 2.730, 0.181, 0.181

CC(=O)NC1(O[C@H]2[C@H](Cl)C[C@]3(NN)CCCC[C@H]23)CC1, C14H24ClN3O2:

44
CC(=O)NC1(O[C@H]2[C@H](Cl)C[C@]3(NN)CCCC[C@H]23)CC1
C -0.860 4.371 -1.141
C 0.080 3.644 -0.213
O 1.285 3.633 -0.370
N -0.534 2.974 0.816
C 0.184 2.082 1.658
O 0.626 0.888 1.084
C -0.420 0.030 0.638
C -0.822 0.367 -0.823
Cl -2.535 0.892 -0.963
C -0.527 -0.872 -1.663
C 0.586 -1.582 -0.876
N 1.880 -0.890 -0.974
N 2.259 -0.662 -2.335
C 0.792 -3.037 -1.284
C -0.365 -3.950 -0.898
C -0.667 -3.826 0.590
C -1.017 -2.386 0.940
C 0.105 -1.410 0.576
C 1.100 2.647 2.675
C -0.223 2.034 3.099
H -1.068 3.729 -1.998
H -0.372 5.272 -1.498
H -1.806 4.621 -0.665
H -1.533 2.862 0.761
H -1.273 0.120 1.316
H -0.233 1.217 -1.154
H -1.415 -1.500 -1.723
H -0.219 -0.630 -2.677
H 1.855 -0.019 -0.457
H 2.065 0.296 -2.606
H 3.259 -0.788 -2.389
H 1.699 -3.380 -0.780
H 0.991 -3.077 -2.355
H -0.113 -4.981 -1.151
H -1.263 -3.701 -1.471
H -1.487 -4.487 0.875
H 0.211 -4.136 1.163
H -1.232 -2.285 2.006
H -1.935 -2.105 0.414
H 0.942 -1.533 1.266
H 1.199 3.719 2.704
H 1.995 2.079 2.874
H -0.186 1.066 3.574
H -1.008 2.696 3.431

Rotational constants (GHz): 0.485, 0.219, 0.215